Reaction enthalpies from bond strengths, calculated (isolated molecules, 298.15 K, bond dissociation enthalpies in kcal/mol, from a machine-learned potential, ±0.6 kcal/mol)

CC(C)n1nc(CC(=O)c2nc[nH]n2)nc1O + chlorine, ClCl → hydrogen chloride, Cl + CC(CCl)n1nc(CC(=O)c2nc[nH]n2)nc1O; broken H-C in CC(C)n1nc(CC(=O)c2nc[nH]n2)nc1O 103.3, Cl-Cl in chlorine, ClCl 57.8; formed H-Cl in hydrogen chloride, Cl 103.0, C-Cl in CC(CCl)n1nc(CC(=O)c2nc[nH]n2)nc1O 85.6; ΔH 161.1 - 188.6 = -27.5 kcal/mol

COC(Br)c1ccccc1 + hydrogen chloride, Cl → COC(Br)c1ccccc1Cl + hydrogen, [H][H]; broken C-H in COC(Br)c1ccccc1 114.1, Cl-H in hydrogen chloride, Cl 103.0; formed C-Cl in COC(Br)c1ccccc1Cl 98.0, H-H in hydrogen, [H][H] 104.1; ΔH 217.1 - 202.1 = 15.0 kcal/mol

CC(C)(C)CC(=O)CP(=O)(O)O + hydrogen chloride, Cl → CC(C)(CCl)CC(=O)CP(=O)(O)O + hydrogen, [H][H]; broken C-H in CC(C)(C)CC(=O)CP(=O)(O)O 102.7, Cl-H in hydrogen chloride, Cl 103.0; formed C-Cl in CC(C)(CCl)CC(=O)CP(=O)(O)O 86.6, H-H in hydrogen, [H][H] 104.1; ΔH 205.7 - 190.7 = 15.0 kcal/mol